Enthalpies of isomers (computed, gas phase, 298.15 K)

C12H19NO5 (±0.012 eV):

isomer: ΔH relative to the lowest isomer listed (eV)
O=C(O)[C@H]1CC[C@]2(O)CCC[C@H]([N+](=O)[O-])C[C@H]2C1: 0.000
O=C(O)[C@H]1CC[C@]2(O)CCC[C@@H]([N+](=O)[O-])C[C@H]2C1: 0.018
O=C(O)[C@H]1CC[C@@]2(O)CCC[C@H]([N+](=O)[O-])C[C@H]2C1: 0.049
O=C(O)[C@H]1CC[C@@]2(O)CCC[C@H]([N+](=O)[O-])C[C@@H]2C1: 0.220

C6H7O5P (±0.02 eV):

O=P(O)(O)O/C=C\c1ccco1: 0.000
C=Cc1ccc(OP(=O)(O)O)o1: 0.050

C8H10NO5P (±0.03 eV):

Nc1ccc(CC(=O)OP(=O)(O)O)cc1: 0.000
CC(=O)Nc1cccc(OP(=O)(O)O)c1: 0.105